Geometry, computed (gas phase, Å, at the energy minimum)

O=C(CO)OCO, C3H6O4

Rotational constants (GHz): 7.335, 1.510, 1.347

13
O=C(CO)OCO C3H6O4
O -1.0146 0.6339 0.4866
C -0.3400 -0.1874 -0.0941
C -0.9245 -1.1912 -1.0520
O -2.3104 -1.0307 -1.1592
O 0.9782 -0.3020 0.0352
C 1.5589 0.6343 0.9721
O 1.4846 1.9333 0.5235
H -0.4382 -1.0570 -2.0206
H -0.6738 -2.1914 -0.6920
H -2.5463 -0.2995 -0.5765
H 2.6019 0.3497 1.0246
H 1.0535 0.4923 1.9261
H 0.5706 2.2158 0.6264

C[C@@H](CCF)OP(=O)(O)O, C4H10FO4P

Rotational constants (GHz): 1.498, 1.025, 0.737

20
C[C@@H](CCF)OP(=O)(O)O C4H10FO4P
C -2.1439 0.9297 0.0876
C -0.9035 0.0673 0.0994
C -0.7743 -0.7689 -1.1621
C 0.4474 -1.6569 -1.2232
F 1.5792 -0.9027 -1.5795
O 0.2310 0.9553 0.2015
P 1.4451 0.6227 1.1491
O 1.3783 -0.6975 1.7697
O 2.6902 0.9548 0.2546
O 1.4988 1.8210 2.1744
H -2.1262 1.6022 -0.7689
H -2.1989 1.5263 0.9951
H -3.0346 0.3059 0.0242
H -0.8961 -0.5898 0.9698
H -1.6541 -1.4141 -1.2237
H -0.7869 -0.1188 -2.0390
H 0.6685 -2.1177 -0.2625
H 0.3413 -2.4171 -1.9935
H 2.6734 0.4134 -0.5446
H 1.5652 1.4849 3.0715

C[C@@H]1CC[C@@H](CN)CC[C@H](C(N)=O)C1, C11H22N2O

Rotational constants (GHz): 0.671, 0.638, 0.390

36
C[C@@H]1CC[C@@H](CN)CC[C@H](C(N)=O)C1 C11H22N2O
C -0.8204 -2.9063 1.9497
C -0.7481 -1.5135 1.3267
C -1.5970 -1.5116 0.0502
C -1.8419 -0.1896 -0.6782
C -0.6093 0.4769 -1.3114
C -0.9364 0.9187 -2.7349
N 0.2135 1.5606 -3.3664
C -0.0976 1.6638 -0.4963
C 0.1050 1.4048 0.9909
C 1.1216 0.3138 1.3732
C 2.4494 0.6279 0.6979
N 3.2357 1.5208 1.3602
O 2.7860 0.1478 -0.3688
C 0.7227 -1.1385 1.0814
H -0.3710 -3.6443 1.2821
H -0.2803 -2.9411 2.8960
H -1.8523 -3.2052 2.1339
H -1.1902 -0.8116 2.0413
H -1.1346 -2.2130 -0.6534
H -2.5729 -1.9355 0.3036
H -2.3399 0.5172 -0.0076
H -2.5662 -0.4003 -1.4700
H 0.1949 -0.2592 -1.3909
H -1.7555 1.6432 -2.7029
H -1.3025 0.0437 -3.2870
H 0.0158 1.7696 -4.3351
H 1.0062 0.9302 -3.3572
H -0.8235 2.4780 -0.5973
H 0.8279 2.0272 -0.9414
H -0.8463 1.1605 1.4649
H 0.4314 2.3410 1.4519
H 1.2676 0.4046 2.4542
H 2.9042 1.9945 2.1779
H 4.0457 1.8777 0.8870
H 1.0044 -1.3872 0.0598
H 1.3537 -1.7654 1.7163

C[C@@H]1CC[C@H](CN)CC[C@@H](C(N)=O)C1, C11H22N2O

Rotational constants (GHz): 0.818, 0.512, 0.375

36
C[C@@H]1CC[C@H](CN)CC[C@@H](C(N)=O)C1 C11H22N2O
C 2.4453 -0.3862 1.9199
C 1.7918 0.6551 1.0181
C 0.4250 1.0550 1.5912
C -0.4509 1.9271 0.6783
C -1.5891 1.2169 -0.0676
C -2.6210 0.6756 0.9223
N -3.8252 0.2232 0.2271
C -1.1744 0.1638 -1.1036
C -0.4309 -1.0699 -0.5674
C 1.0916 -1.0677 -0.8177
C 1.3246 -1.3513 -2.2948
N 1.4054 -2.6727 -2.6228
O 1.4182 -0.4780 -3.1366
C 1.8072 0.2285 -0.4514
H 2.5317 -0.0171 2.9422
H 1.8518 -1.3018 1.9534
H 3.4444 -0.6454 1.5678
H 2.4131 1.5565 1.0531
H 0.6227 1.5982 2.5181
H -0.1196 0.1615 1.8993
H -0.9130 2.7116 1.2822
H 0.1817 2.4458 -0.0457
H -2.1037 2.0020 -0.6361
H -2.8197 1.4544 1.6693
H -2.2186 -0.1815 1.4646
H -4.4867 -0.1673 0.8840
H -4.2852 1.0098 -0.2138
H -2.0916 -0.1722 -1.5845
H -0.5744 0.6383 -1.8822
H -0.6110 -1.1985 0.4985
H -0.8424 -1.9653 -1.0387
H 1.5250 -1.8973 -0.2517
H 1.2066 -3.3853 -1.9479
H 1.4077 -2.9149 -3.5969
H 1.4103 1.0254 -1.0784
H 2.8531 0.1239 -0.7518

C[C@@H]1CC[C@H](CN)CC[C@H](C(N)=O)C1, C11H22N2O

Rotational constants (GHz): 0.879, 0.459, 0.344

36
C[C@@H]1CC[C@H](CN)CC[C@H](C(N)=O)C1 C11H22N2O
C 2.8470 -1.6263 0.6566
C 1.5773 -0.8148 0.4248
C 1.1997 -0.0569 1.6981
C -0.1552 0.6478 1.6977
C -0.4472 1.5742 0.5094
C -1.2800 2.7647 0.9936
N -0.5431 3.5624 1.9714
C -1.1909 0.9056 -0.6606
C -0.3417 0.1671 -1.7020
C -0.0815 -1.3351 -1.4709
C -1.3686 -2.0923 -1.7527
N -1.4750 -2.6200 -3.0031
O -2.2634 -2.2025 -0.9344
C 0.4277 -1.7020 -0.0779
H 2.6757 -2.3881 1.4193
H 3.6664 -0.9911 0.9951
H 3.1648 -2.1320 -0.2561
H 1.8076 -0.0726 -0.3433
H 1.9806 0.6810 1.9048
H 1.2162 -0.7618 2.5358
H -0.2015 1.2500 2.6056
H -0.9641 -0.0834 1.7673
H 0.4996 1.9835 0.1309
H -1.6034 3.3492 0.1249
H -2.1833 2.3864 1.4790
H -1.1483 4.2496 2.3987
H 0.1989 4.0739 1.5115
H -1.7188 1.6965 -1.1995
H -1.9632 0.2380 -0.2712
H -0.8327 0.2565 -2.6746
H 0.6163 0.6790 -1.8111
H 0.6643 -1.6417 -2.2117
H -0.7632 -2.4846 -3.6933
H -2.3432 -3.0486 -3.2663
H 0.7462 -2.7470 -0.0995
H -0.4202 -1.6645 0.6036

C[Si](C)(C)COCOCF, C6H15FO2Si

Rotational constants (GHz): 2.111, 0.464, 0.453

25
C[Si](C)(C)COCOCF C6H15FO2Si
C -2.3698 0.1463 1.3582
Si -1.3756 0.5350 -0.1691
C -2.4754 0.6029 -1.6767
C -0.4503 2.1398 0.0473
C -0.1120 -0.8383 -0.4452
O 0.7287 -0.9110 0.7133
C 1.7531 -1.8412 0.5914
O 2.7325 -1.4511 -0.3552
C 3.4704 -0.3602 0.0444
F 4.3643 -0.7216 1.0360
H -2.9289 -0.7828 1.2405
H -1.7144 0.0363 2.2224
H -3.0847 0.9415 1.5742
H -1.9012 0.8122 -2.5803
H -3.2243 1.3892 -1.5714
H -3.0048 -0.3391 -1.8256
H 0.1242 2.3880 -0.8464
H 0.2434 2.0691 0.8857
H -1.1331 2.9671 0.2450
H -0.6013 -1.8083 -0.6022
H 0.4917 -0.6358 -1.3361
H 2.2019 -1.9424 1.5776
H 1.3806 -2.7989 0.2267
H 4.0437 -0.0239 -0.8134
H 2.8413 0.4273 0.4588